Calculated proton affinities (isolated molecules, 298.15 K, machine-learned potential, ±0.019 eV)

CSC=CCl

ion formed	atom	proton affinity (eV)
C[SH+]C=CCl	S	8.384

CSC=CN

ion formed	atom	proton affinity (eV)
CSC=C[NH3+]	N	9.140
C[SH+]C=CN	S	9.032

CSC=CN(C)C

ion formed	atom	proton affinity (eV)
CSC=C[NH+](C)C	N	9.772
C[SH+]C=CN(C)C	S	9.348

C[Si](C)(C)C=CCO

ion formed	atom	proton affinity (eV)
C[Si](C)(C)C=CC[OH2+]	O	8.287

C[Si](C)(C)C=CN

ion formed	atom	proton affinity (eV)
C[Si](C)(C)C=C[NH3+]	N	9.174